Bond lengths and angles, computed (isolated molecules, atoms numbered as in the SMILES, hydrogens last)

CCC=C=CC(=O)OC

bond    length (Å)
C1-C2   1.519
C2-C3   1.506
C3=C4   1.304
C4=C5   1.312
C5-C6   1.480
C6=O7   1.204
C6-O8   1.346
O8-C9   1.431
C1-H10  1.088
C1-H11  1.089
C1-H12  1.089
C2-H13  1.092
C2-H14  1.092
C3-H15  1.085
C5-H16  1.081
C9-H17  1.087
C9-H18  1.084
C9-H19  1.087

angle     value (degrees)
C1-C2-C3  113.7
C2-C3-C4  124.2
C3-C4-C5  178.4
C4-C5-C6  120.6
C5-C6-O7  126.3
C5-C6-O8  110.1
O7-C6-O8  123.6
C6-O8-C9  114.1

CCC=C=CC(F)(F)F

bond    length (Å)
C1-C2   1.519
C2-C3   1.505
C3=C4   1.305
C4=C5   1.307
C5-C6   1.493
C6-F7   1.331
C6-F8   1.341
C6-F9   1.341
C1-H10  1.089
C1-H11  1.089
C1-H12  1.088
C2-H13  1.092
C2-H14  1.092
C3-H15  1.084
C5-H16  1.081

angle     value (degrees)
C1-C2-C3  114.0
C2-C3-C4  124.5
C3-C4-C5  179.2
C4-C5-C6  122.1
C5-C6-F7  112.9
C5-C6-F8  111.0
C5-C6-F9  111.3
F7-C6-F8  107.5
F7-C6-F9  107.5
F8-C6-F9  106.5

CCC=C=CC=O

bond    length (Å)
C1-C2   1.519
C2-C3   1.506
C3=C4   1.306
C4=C5   1.316
C5-C6   1.472
C6=O7   1.210
C1-H8   1.088
C1-H9   1.089
C1-H10  1.089
C2-H11  1.092
C2-H12  1.092
C3-H13  1.085
C5-H14  1.082
C6-H15  1.103

angle     value (degrees)
C1-C2-C3  113.9
C2-C3-C4  124.5
C3-C4-C5  177.5
C4-C5-C6  120.0
C5-C6-O7  123.6

CCC=C=CCN

bond    length (Å)
C1-C2   1.518
C2-C3   1.507
C3=C4   1.310
C4=C5   1.309
C5-C6   1.514
C6-N7   1.452
C1-H8   1.088
C1-H9   1.090
C1-H10  1.089
C2-H11  1.093
C2-H12  1.093
C3-H13  1.085
C5-H14  1.086
C6-H15  1.092
C6-H16  1.091
N7-H17  1.013
N7-H18  1.012

angle     value (degrees)
C1-C2-C3  114.0
C2-C3-C4  124.7
C3-C4-C5  178.9
C4-C5-C6  124.0
C5-C6-N7  116.5